# Conformers, computed (isolated molecules, atoms numbered as in the SMILES, hydrogens last, ±0.4 kJ/mol)

## COC(=O)[C@@]1(C)C[C@@H]([C@@](S)(CNO)c2cccc(C=O)c2)CO1

conformer  shape                                                                                           ΔE (kJ/mol)
1          C1-O2-C3-O4 3°; O2-C3-C5-C6 -58°; C7-C8-C9-S10 55°; C8-C9-S10-H33 59°; C8-C9-C11-N12 171°       0.0
2          C1-O2-C3-O4 -2°; O2-C3-C5-C6 101°; C7-C8-C9-S10 64°; C8-C9-S10-H33 -65°; C8-C9-C11-N12 171°     3.0
3          C1-O2-C3-O4 -3°; O2-C3-C5-C6 101°; C7-C8-C9-S10 65°; C8-C9-S10-H33 -73°; C8-C9-C11-N12 177°     3.3
4          C1-O2-C3-O4 -2°; O2-C3-C5-C6 120°; C7-C8-C9-S10 -62°; C8-C9-S10-H33 -158°; C8-C9-C11-N12 -173°  4.1
5          C1-O2-C3-O4 3°; O2-C3-C5-C6 -59°; C7-C8-C9-S10 51°; C8-C9-S10-H33 62°; C8-C9-C11-N12 60°        4.3

## COC(=O)[C@@]1(C)C[C@@H]([C@](S)(CNO)c2cccc(C=O)c2)CO1

conformer  shape                                                                                         ΔE (kJ/mol)
1          C1-O2-C3-O4 -1°; O2-C3-C5-C6 -57°; C7-C8-C9-S10 -71°; C8-C9-S10-H33 175°; C8-C9-C11-N12 55°   0.0
2          C1-O2-C3-O4 1°; O2-C3-C5-C6 97°; C7-C8-C9-S10 -175°; C8-C9-S10-H33 69°; C8-C9-C11-N12 -67°    3.3
3          C1-O2-C3-O4 3°; O2-C3-C5-C6 -63°; C7-C8-C9-S10 58°; C8-C9-S10-H33 -158°; C8-C9-C11-N12 -160°  4.2
4          C1-O2-C3-O4 -1°; O2-C3-C5-C6 -59°; C7-C8-C9-S10 -67°; C8-C9-S10-H33 56°; C8-C9-C11-N12 -178°  7.4
5          C1-O2-C3-O4 1°; O2-C3-C5-C6 176°; C7-C8-C9-S10 -163°; C8-C9-S10-H33 -62°; C8-C9-C11-N12 -57°  8.1